## Calculated vibrations (gas phase, harmonic)

### C=CCC(C)(C)[C@H]1CC[C@H](CO)[C@@H](S(C)(=O)=O)CN1, C14H27NO3S

Frequencies (harmonic, cm-1): 19, 39, 48, 70, 79, 97, 124, 166, 180, 198, 208, 229, 234, 244, 247, 262, 283, 296, 307, 315, 327, 350, 367, 374, 385, 406, 430, 451, 476, 489, 501, 518, 540, 549, 639, 652, 660, 688, 780, 800, 824, 845, 866, 903, 912, 925, 944, 950, 957, 969, 986, 988, 1001, 1002, 1024, 1034, 1041, 1060, 1078, 1095, 1102, 1114, 1125, 1140, 1156, 1189, 1197, 1206, 1215, 1232, 1242, 1275, 1277, 1291, 1316, 1321, 1325, 1329, 1339, 1345, 1350, 1355, 1375, 1385, 1394, 1402, 1405, 1408, 1423, 1425, 1457, 1458, 1466, 1478, 1482, 1484, 1491, 1492, 1502, 1507, 1514, 1516, 1519, 1529, 1686, 2893, 2995, 2998, 3011, 3029, 3029, 3030, 3032, 3036, 3052, 3060, 3065, 3071, 3090, 3091, 3102, 3105, 3110, 3123, 3128, 3139, 3150, 3162, 3174, 3235, 3548, 3717
Zero-point energy: 1070 kJ/mol
Entropy at 298.15 K (vibrations below 60 cm^-1 counted as 60): 609.1 J/(mol K)
Rotational constants (GHz): 0.547, 0.228, 0.185

### CC(=O)[C@H]1CO[C@H](C(F)(F)F)C1, C7H9F3O2

Frequencies (harmonic, cm-1): 44, 59, 79, 101, 110, 164, 240, 270, 309, 319, 402, 429, 522, 541, 578, 585, 674, 724, 726, 811, 830, 924, 948, 970, 980, 993, 1020, 1093, 1111, 1146, 1175, 1198, 1213, 1226, 1244, 1260, 1309, 1326, 1344, 1379, 1391, 1407, 1428, 1474, 1487, 1489, 1529, 1774, 3033, 3045, 3080, 3093, 3101, 3113, 3119, 3158, 3166
Zero-point energy: 420 kJ/mol
Entropy at 298.15 K (vibrations below 60 cm^-1 counted as 60): 446.8 J/(mol K)
Rotational constants (GHz): 2.204, 0.530, 0.507